# Isomers, calculated (gas phase, 298.15 K)

## C7H7ClN2 (±0.8 kJ/mol)

isomer                     ΔH relative to the lowest isomer listed (kJ/mol)
Cl[C@@H]1N[C@H]1c1ccncc1   0.0
Cl[C@@H]1N[C@@H]1c1ccncc1  11.5

## C9H14O2 (±0.9 kJ/mol)

isomer                         ΔH relative to the lowest isomer listed (kJ/mol)
CC(=O)C[C@@H]1CC[C@@H](C)C1=O  0.0
CC(=O)C[C@@H]1CC[C@H](C)C1=O   4.0

## C7H10ClNO (±1.9 kJ/mol)

isomer                      ΔH relative to the lowest isomer listed (kJ/mol)
NC(=O)[C@@H]1CCC=C[C@H]1Cl  0.0
CC(=O)NC1=CCC[C@@H]1Cl      13.6
CC(=O)NC1=C[C@@H](CCl)C1    110.6

## C8H12F2SSi (±2 kJ/mol)

isomer                     ΔH relative to the lowest isomer listed (kJ/mol)
C[Si](C)(C)c1ccc(C(F)F)s1  0.0
C[Si](C)(C)c1cscc1C(F)F    2.7

## C8H14O4S (±1 kJ/mol)

isomer                             ΔH relative to the lowest isomer listed (kJ/mol)
CC(=O)C[C@@H](C[S@@](C)=O)OC(C)=O  0.0
CC(=O)C[C@@H](C[S@](C)=O)OC(C)=O   3.6

## C13H20OS3 (±1.1 kJ/mol)

isomer                                     ΔH relative to the lowest isomer listed (kJ/mol)
O=C(C1CCC1)[C@@H]1CCS[C@@H]2SCCC[C@H]2S1   0.0
O=C(C1CCC1)[C@@H]1CCS[C@H]2SCCC[C@@H]2S1   0.2
O=C(C1CCC1)[C@@H]1CCS[C@H]2SCCC[C@H]2S1    0.8
O=C(C1CCC1)[C@@H]1CCS[C@@H]2SCCC[C@@H]2S1  6.0